Vibrations, calculated (isolated molecules, harmonic)

**C=C[C@H]1C=C[C@H](C)C=C1, C9H12**

Frequencies (harmonic, cm-1): 43, 82, 171, 211, 247, 334, 334, 401, 454, 502, 580, 639, 676, 734, 760, 804, 883, 935, 942, 943, 990, 997, 1010, 1019, 1053, 1063, 1106, 1145, 1152, 1187, 1221, 1283, 1315, 1320, 1346, 1375, 1404, 1411, 1446, 1455, 1501, 1507, 1683, 1684, 1730, 2992, 3000, 3032, 3111, 3116, 3140, 3145, 3146, 3152, 3169, 3171, 3236
Zero-point energy: 115.1 kcal/mol
Entropy at 298.15 K (vibrations below 60 cm^-1 counted as 60): 384.8 J/(mol K)
Rotational constants (GHz): 4.320, 0.980, 0.859

**CSc1cccc(/C=C/COC(C)=O)c1, C12H14O2S**

Frequencies (harmonic, cm-1): 11, 34, 42, 49, 67, 73, 107, 135, 173, 205, 240, 257, 277, 312, 333, 378, 426, 434, 444, 505, 574, 611, 625, 666, 699, 700, 753, 788, 848, 852, 880, 911, 917, 974, 982, 989, 990, 999, 1009, 1019, 1062, 1074, 1108, 1122, 1142, 1189, 1236, 1270, 1289, 1308, 1319, 1348, 1357, 1363, 1400, 1420, 1462, 1477, 1481, 1488, 1491, 1493, 1510, 1620, 1636, 1706, 1794, 3045, 3067, 3073, 3136, 3137, 3140, 3142, 3149, 3178, 3181, 3184, 3185, 3202, 3216
Zero-point energy: 146.5 kcal/mol
Entropy at 298.15 K (vibrations below 60 cm^-1 counted as 60): 540.3 J/(mol K)
Rotational constants (GHz): 0.844, 0.231, 0.190

**Cc1ccc([C@@H]2C(=O)NC(=O)[C@H]2N)cc1, C11H12N2O2**

Frequencies (harmonic, cm-1): 19, 31, 47, 61, 130, 137, 165, 214, 253, 291, 320, 347, 382, 410, 412, 496, 532, 551, 621, 634, 646, 657, 659, 729, 740, 797, 826, 852, 864, 867, 921, 952, 967, 984, 1011, 1041, 1061, 1065, 1133, 1140, 1179, 1206, 1217, 1225, 1234, 1244, 1296, 1330, 1346, 1349, 1372, 1388, 1408, 1418, 1448, 1497, 1502, 1559, 1624, 1648, 1667, 1806, 1849, 2972, 3040, 3049, 3107, 3129, 3168, 3169, 3183, 3186, 3501, 3592, 3623
Zero-point energy: 136.5 kcal/mol
Entropy at 298.15 K (vibrations below 60 cm^-1 counted as 60): 489.9 J/(mol K)
Rotational constants (GHz): 1.342, 0.341, 0.302